Calculated electron affinities of radicals (gas phase, 298.15 K, ±0.02 eV):

radical,anion,electron affinity (eV)
Cc1cccc([N]CC(C)(C)C)c1,Cc1cccc([N-]CC(C)(C)C)c1,1.713
COC(=O)[C]1CN(C#N)CCO1,COC(=O)[C-]1CN(C#N)CCO1,1.940
N#C[CH]C#CCC1CC1,N#C[CH-]C#CCC1CC1,1.962
Cn1ncnc1[NH],Cn1ncnc1[NH-],2.060
[CH2]C(=O)Nc1nnn[nH]1,[CH2-]C(=O)Nc1nnn[nH]1,2.743
COc1ccc(CC([NH])=S)cc1,COc1ccc(CC([NH-])=S)cc1,2.865
CC(=O)[N]c1nnn[nH]1,CC(=O)[N-]c1nnn[nH]1,3.841
CC(=O)NC1=NN=N[N]1,CC(=O)Nc1nnn[n-]1,3.944
[O]B(O)n1nnnc1Cl,[O-]B(O)n1nnnc1Cl,4.424